# Heats of reaction, calculated (gas phase, 298.15 K, ±4 kJ/mol)

reaction,type,ΔH (kJ/mol),ΔG (kJ/mol)
CC(Cc1ccc(C#N)cc1)OC(=O)CS(C)=O + ClCl → CC(Cc1ccc(C#N)cc1)OC(=O)C(Cl)S(C)=O + Cl,chlorination of a saturated carbon,-96.6,-94.0
CC(Cc1ccc(C#N)cc1)OC(=O)CS(C)=O + C → C#N + Cc1ccc(CC(C)OC(=O)CS(C)=O)cc1,exchange of groups with methane,37.3,31.5
CC(Cc1ccc(C#N)cc1)OC(=O)CS(C)=O + O → CC(Cc1ccc(C(N)=O)cc1)OC(=O)CS(C)=O,addition of water to the C≡N bond,-77.3,-26.0
CC(Cc1ccc(C#N)cc1)OC(=O)CS(C)=O + ClCl → CC(OC(=O)CS(C)=O)C(Cl)c1ccc(C#N)cc1 + Cl,chlorination of a saturated carbon,-112.8,-110.3
CC(Cc1ccc(C#N)cc1)OC(=O)CS(C)=O + ClCl → CC(Cc1ccc(C#N)c(Cl)c1)OC(=O)CS(C)=O + Cl,chlorination of the aromatic ring,-114.6,-111.2
CC(Cc1ccc(C#N)cc1)OC(=O)CS(C)=O + C → CC(Cc1ccc(C#N)cc1)OC=O + CCS(C)=O,exchange of groups with methane,37.2,23.0
CC(Cc1ccc(C#N)cc1)OC(=O)CS(C)=O + O[N+](=O)[O-] → CC(Cc1ccc(C#N)cc1[N+](=O)[O-])OC(=O)CS(C)=O + O,nitration of the aromatic ring with nitric acid,-108.4,-99.8
CC(Cc1ccc(C#N)cc1)OC(=O)CS(C)=O + ClCl → CC(Cc1ccc(C#N)cc1Cl)OC(=O)CS(C)=O + Cl,chlorination of the aromatic ring,-121.1,-116.9
CC(Cc1ccc(F)cc1)OC(=O)CC1CO1 + O → CC(O)Cc1ccc(F)cc1 + O=C(O)CC1CO1,hydrolysis of the C(=O)-O bond,17.2,3.7
CC(Cc1ccc(F)cc1)OC(=O)CC1CO1 + ClCl → CC(Cc1ccc(F)cc1)OC(=O)CC1(Cl)CO1 + Cl,chlorination of a saturated carbon,-129.6,-126.8
CC(Cc1ccc(F)cc1)OC(=O)CC1CO1 + C → CC(C)OC(=O)CC1CO1 + Cc1ccc(F)cc1,exchange of groups with methane,14.7,-3.6
CC(Cc1ccc(F)cc1)OC(=O)CC1CO1 + ClCl → CC(Cc1ccc(F)cc1)OC(=O)C(Cl)C1CO1 + Cl,chlorination of a saturated carbon,-106.3,-105.2
CC(Cc1ccc(F)cc1)OC(=O)CC1CO1 + O → CC(Cc1ccc(F)cc1)OC(=O)CC(O)CO,opening of the epoxide with water,-104.9,-56.9
CC(Cc1ccc(F)cc1)OC(=O)CC1CO1 + C → CC(=O)OC(C)Cc1ccc(F)cc1 + CC1CO1,exchange of groups with methane,6.8,-8.5
CC(Cc1ccc(F)cc1)OC(=O)CC1CO1 + ClCl → CC(Cc1ccc(F)c(Cl)c1)OC(=O)CC1CO1 + Cl,chlorination of the aromatic ring,-109.9,-109.5
CC(Cc1ccc(F)cc1)OC(=O)CC1CO1 + O[N+](=O)[O-] → CC(Cc1ccc(F)cc1[N+](=O)[O-])OC(=O)CC1CO1 + O,nitration of the aromatic ring with nitric acid,-114.7,-108.2
CC(Cc1ccc(F)cc1)OC(=O)CS + O → CC(O)Cc1ccc(F)cc1 + O=C(O)CS,hydrolysis of the C(=O)-O bond,18.4,7.6
CC(Cc1ccc(F)cc1)OC(=O)CS + C → CC(=O)OC(C)Cc1ccc(F)cc1 + CS,exchange of groups with methane,5.4,-6.9
CC(Cc1ccc(F)cc1)OC(=O)CS + C → CC + O=C(CS)OCCc1ccc(F)cc1,exchange of groups with methane,28.1,24.3
CC(Cc1ccc(F)cc1)OC(=O)CS + ClCl → CC(Cc1ccc(F)cc1Cl)OC(=O)CS + Cl,chlorination of the aromatic ring,-120.6,-117.6
CC(Cc1ccc(F)cc1)OC(=O)CS + O[N+](=O)[O-] → CC(Cc1ccc(F)cc1[N+](=O)[O-])OC(=O)CS + O,nitration of the aromatic ring with nitric acid,-114.9,-105.8
CC(Cc1ccc(F)cc1)OC(=O)CS + O[N+](=O)[O-] → CC(Cc1ccc(F)c([N+](=O)[O-])c1)OC(=O)CS + O,nitration of the aromatic ring with nitric acid,-97.6,-90.3
CC(Cc1ccc(F)cc1)OC(=O)CS + ClCl → CC(Cl)(Cc1ccc(F)cc1)OC(=O)CS + Cl,chlorination of a saturated carbon,-120.0,-113.9
CC(Cc1ccc(F)cc1)OC(=O)CS + ClCl → CC(Cc1ccc(F)c(Cl)c1)OC(=O)CS + Cl,chlorination of the aromatic ring,-112.6,-109.1
CC(Cc1ccco1)OC(=O)CCCl + ClCl → CC(Cc1ccco1)OC(=O)C(Cl)CCl + Cl,chlorination of a saturated carbon,-104.0,-101.9
CC(Cc1ccco1)OC(=O)CCCl + O[N+](=O)[O-] → CC(Cc1cc([N+](=O)[O-])co1)OC(=O)CCCl + O,nitration of the aromatic ring with nitric acid,-111.6,-105.6
CC(Cc1ccco1)OC(=O)CCCl + C → CC(C)OC(=O)CCCl + Cc1ccco1,exchange of groups with methane,10.3,-5.2
CC(Cc1ccco1)OC(=O)CCCl + ClCl → CC(OC(=O)CCCl)C(Cl)c1ccco1 + Cl,chlorination of a saturated carbon,-112.1,-110.4
CC(Cc1ccco1)OC(=O)CCCl + ClCl → CC(Cc1ccc(Cl)o1)OC(=O)CCCl + Cl,chlorination of the aromatic ring,-111.1,-109.5
CC(Cc1ccco1)OC(=O)CCCl + O → CC(Cc1ccco1)OC(=O)CCO + Cl,exchange of chlorine for hydroxyl,16.6,19.2
CC(Cc1ccco1)OC(=O)CCCl + O[N+](=O)[O-] → CC(Cc1occc1[N+](=O)[O-])OC(=O)CCCl + O,nitration of the aromatic ring with nitric acid,-123.4,-115.0
CC(Cc1ccco1)OC(=O)CCCl → C=CC(=O)OC(C)Cc1ccco1 + Cl,loss of hydrogen chloride,60.6,13.9
CC(Cc1ccncc1)OC(=O)CC(C)(C)C + ClCl → CC(Cc1ccnc(Cl)c1)OC(=O)CC(C)(C)C + Cl,chlorination of the aromatic ring,-128.9,-125.3
CC(Cc1ccncc1)OC(=O)CC(C)(C)C + C → CC(C)C + CCC(=O)OC(C)Cc1ccncc1,exchange of groups with methane,19.7,7.2
CC(Cc1ccncc1)OC(=O)CC(C)(C)C + O[N+](=O)[O-] → CC(Cc1ccncc1[N+](=O)[O-])OC(=O)CC(C)(C)C + O,nitration of the aromatic ring with nitric acid,-109.1,-100.2
CC(Cc1ccncc1)OC(=O)CC(C)(C)C + ClCl → CC(Cc1ccncc1)OC(=O)C(Cl)C(C)(C)C + Cl,chlorination of a saturated carbon,-114.3,-110.4
CC(Cc1ccncc1)OC(=O)CC(C)(C)C + ClCl → CC(Cc1ccncc1Cl)OC(=O)CC(C)(C)C + Cl,chlorination of the aromatic ring,-125.9,-121.3
CC(Cc1ccncc1)OC(=O)CC(C)(C)C + O → CC(C)(C)CC(=O)O + CC(O)Cc1ccncc1,hydrolysis of the C(=O)-O bond,16.7,6.1
CC(Cc1ccncc1)OC(=O)CC(C)(C)C + C → CC(Cc1ccncc1)OC=O + CCC(C)(C)C,exchange of groups with methane,44.0,31.0
CC(Cc1ccncc1)OC(=O)CC(C)(C)C + ClCl → CC(C)(C)CC(=O)OC(CCl)Cc1ccncc1 + Cl,chlorination of a saturated carbon,-116.0,-112.9
CCC(=O)OC(C)C + ClCl → CC(C)OC(=O)CCCl + Cl,chlorination of a saturated carbon,-116.2,-114.7
CCC(=O)OC(C)C + C → CC(C)OC=O + CCC,exchange of groups with methane,41.5,36.2
CCC(=O)OC(C)C + O → CC(C)O + CCC(=O)O,hydrolysis of the C(=O)-O bond,18.1,11.6
CCC(=O)OC(C)C + ClCl → CC(C)OC(=O)C(C)Cl + Cl,chlorination of a saturated carbon,-112.3,-108.7
CCC(=O)OC(C)CC(C)=O + NO → CCC(=O)OC(C)CC(C)=NO + O,oxime formation,-48.2,-39.5
CCC(=O)OC(C)CC(C)=O + C → CC(C)=O + CCC(=O)OC(C)C,exchange of groups with methane,8.5,-1.1
CCC(=O)OC(C)CC(C)=O + ClCl → CCC(=O)OC(CCl)CC(C)=O + Cl,chlorination of a saturated carbon,-116.3,-112.9
CCC(=O)OC(C)CC(C)=O + C#N → CCC(=O)OC(C)CC(C)(O)C#N,addition of hydrogen cyanide to the carbonyl group,-38.3,11.2
CCC(=O)OC(C)CC(C)=O + [H][H] → CCC(=O)OC(C)CC(C)O,hydrogenation of the C=O bond,-54.9,-13.5
CCC(=O)OC(C)CC(C)=O + CN → CCC(=O)OC(C)CC(C)=NC + O,imine formation with methylamine,-1.3,4.6
CCC(=O)OC(C)CC(C)=O + ClCl → CC(=O)CC(C)OC(=O)CCCl + Cl,chlorination of a saturated carbon,-117.0,-111.8
CCC(=O)OC(C)CC(C)=O + C → CC=O + CCC(=O)OC(C)CC,exchange of groups with methane,37.6,29.5
CCC(=O)OC(C)CCl + ClCl → CC(CCl)OC(=O)CCCl + Cl,chlorination of a saturated carbon,-115.2,-111.1
CCC(=O)OC(C)CCl + O → CCC(=O)OC(C)CO + Cl,exchange of chlorine for hydroxyl,20.5,23.2
CCC(=O)OC(C)CCl + ClCl → CCC(=O)OC(C)C(Cl)Cl + Cl,chlorination of a saturated carbon,-111.4,-108.4
CCC(=O)OC(C)CCl + C → CC(CCl)OC=O + CCC,exchange of groups with methane,43.5,37.2
CCC(=O)OC(C)CCl → C=C(C)OC(=O)CC + Cl,loss of hydrogen chloride,61.7,15.6
CCC(=O)OC(C)CCl + O → CC(O)CCl + CCC(=O)O,hydrolysis of the C(=O)-O bond,7.8,1.2
CCC(=O)OC(C)CCl + C → CCCl + CCOC(=O)CC,exchange of groups with methane,20.8,9.8